**Calculated enthalpies of homolysis (isolated molecules, 298.15 K, machine-learned potential, ±2 kJ/mol)**

C#CCC=CN(C)C

| bond | radicals formed | enthalpy of homolysis (kJ/mol) |
| --- | --- | --- |
| C-N | C#CCC=C[N]C + [CH3] | 281.9 |
| C-H | C#C[CH]C=CN(C)C + [H] | 316.2 |
| C-C | C#C[CH2] + [CH]=CN(C)C | 376.7 |
| C-H | C#CCC=CN([CH2])C + [H] | 380.5 |
| C-N | [CH]=CCC#C + C[N]C | 401.7 |
| C-H | C#CCC=[C]N(C)C + [H] | 444.5 |
| C-C | [C]#C + [CH2]C=CN(C)C | 453.1 |
| C-H | C#CC[C]=CN(C)C + [H] | 464.3 |
| C-H | [C]#CCC=CN(C)C + [H] | 557.0 |

C#CCC=COc1ccccc1

| bond | radicals formed | enthalpy of homolysis (kJ/mol) |
| --- | --- | --- |
| C-O | C#CCC=C[O] + [c]1ccccc1 | 322.1 |
| C-H | C#C[CH]C=COc1ccccc1 + [H] | 324.3 |
| C-O | [CH]=CCC#C + [O]c1ccccc1 | 335.1 |
| C-C | C#C[CH2] + [CH]=COc1ccccc1 | 385.4 |
| C-C | [C]#C + [CH2]C=COc1ccccc1 | 453.7 |
| C-H | C#CCC=[C]Oc1ccccc1 + [H] | 456.9 |
| C-H | C#CCC=COc1c[c]ccc1 + [H] | 471.3 |
| C-H | C#CC[C]=COc1ccccc1 + [H] | 472.2 |
| C-H | C#CCC=COc1[c]cccc1 + [H] | 473.9 |
| C-H | C#CCC=COc1cc[c]cc1 + [H] | 475.5 |
| C-H | [C]#CCC=COc1ccccc1 + [H] | 557.5 |

C#CCC=C[N+](=O)[O-]

| bond | radicals formed | enthalpy of homolysis (kJ/mol) |
| --- | --- | --- |
| C-N | [CH]=CCC#C + O=[N+][O-] | 303.8 |
| C-H | C#C[CH]C=C[N+](=O)[O-] + [H] | 328.6 |
| C-C | C#C[CH2] + [CH]=C[N+](=O)[O-] | 388.5 |
| C-C | [C]#C + [CH2]C=C[N+](=O)[O-] | 454.9 |
| C-H | C#CC[C]=C[N+](=O)[O-] + [H] | 470.2 |
| C-H | C#CCC=[C][N+](=O)[O-] + [H] | 494.6 |
| C-H | [C]#CCC=C[N+](=O)[O-] + [H] | 560.2 |

C#CCC=C[Si](C)(C)C

| bond | radicals formed | enthalpy of homolysis (kJ/mol) |
| --- | --- | --- |
| C-H | C#C[CH]C=C[Si](C)(C)C + [H] | 324.9 |
| C-C | C#C[CH2] + [CH]=C[Si](C)(C)C | 359.8 |
| C-Si | C#CCC=C[Si](C)C + [CH3] | 379.2 |
| C-H | C#CCC=C[Si]([CH2])(C)C + [H] | 424.3 |
| C-Si | [CH]=CCC#C + C[Si](C)C | 429.3 |
| C-H | C#CCC=[C][Si](C)(C)C + [H] | 430.1 |
| C-H | C#CC[C]=C[Si](C)(C)C + [H] | 447.6 |
| C-C | [C]#C + [CH2]C=C[Si](C)(C)C | 457.6 |
| C-H | [C]#CCC=C[Si](C)(C)C + [H] | 557.5 |

C#CCC=Cc1ccc(F)cc1

| bond | radicals formed | enthalpy of homolysis (kJ/mol) |
| --- | --- | --- |
| C-H | C#C[CH]C=Cc1ccc(F)cc1 + [H] | 315.0 |
| C-C | C#C[CH2] + [CH]=Cc1ccc(F)cc1 | 375.0 |
| C-H | C#CCC=[C]c1ccc(F)cc1 + [H] | 437.2 |
| C-C | [C]#C + [CH2]C=Cc1ccc(F)cc1 | 442.2 |
| C-H | C#CC[C]=Cc1ccc(F)cc1 + [H] | 457.2 |
| C-H | C#CCC=Cc1[c]cc(F)cc1 + [H] | 469.3 |
| C-H | C#CCC=Cc1c[c]c(F)cc1 + [H] | 481.1 |
| C-C | [CH]=CCC#C + Fc1cc[c]cc1 | 494.1 |
| C-F | C#CCC=Cc1cc[c]cc1 + [F] | 530.1 |
| C-H | [C]#CCC=Cc1ccc(F)cc1 + [H] | 558.3 |

C(=CC1CC1)c1ccccc1

| bond | radicals formed | enthalpy of homolysis (kJ/mol) |
| --- | --- | --- |
| C-H | C(=Cc1ccccc1)[C]1CC1 + [H] | 376.7 |
| C-H | [C](=CC1CC1)c1ccccc1 + [H] | 432.5 |
| C-H | [C](=Cc1ccccc1)C1CC1 + [H] | 449.1 |
| C-H | [CH]1CC1C=Cc1ccccc1 + [H] | 451.7 |
| C-C | [CH]=Cc1ccccc1 + [CH]1CC1 | 460.5 |
| C-H | [c]1ccccc1C=CC1CC1 + [H] | 466.5 |
| C-H | [c]1cccc(C=CC2CC2)c1 + [H] | 470.6 |
| C-H | [c]1ccc(C=CC2CC2)cc1 + [H] | 472.7 |
| C-C | [CH]=CC1CC1 + [c]1ccccc1 | 484.3 |

C(=CC1CC1)c1ccco1

| bond | radicals formed | enthalpy of homolysis (kJ/mol) |
| --- | --- | --- |
| C-H | C(=Cc1ccco1)[C]1CC1 + [H] | 371.5 |
| C-H | [C](=CC1CC1)c1ccco1 + [H] | 436.5 |
| C-H | [CH]1CC1C=Cc1ccco1 + [H] | 451.9 |
| C-H | [C](=Cc1ccco1)C1CC1 + [H] | 454.5 |
| C-C | [CH]=Cc1ccco1 + [CH]1CC1 | 468.5 |
| C-H | [c]1ccc(C=CC2CC2)o1 + [H] | 501.0 |
| C-H | [c]1coc(C=CC2CC2)c1 + [H] | 501.5 |
| C-H | [c]1ccoc1C=CC1CC1 + [H] | 502.0 |
| C-C | [CH]=CC1CC1 + [c]1ccco1 | 528.0 |

C(=CC1CC1)c1cccs1

| bond | radicals formed | enthalpy of homolysis (kJ/mol) |
| --- | --- | --- |
| C-H | C(=Cc1cccs1)[C]1CC1 + [H] | 371.4 |
| C-H | [C](=CC1CC1)c1cccs1 + [H] | 425.5 |
| C-H | [C](=Cc1cccs1)C1CC1 + [H] | 447.5 |
| C-H | [CH]1CC1C=Cc1cccs1 + [H] | 452.3 |
| C-C | [CH]=Cc1cccs1 + [CH]1CC1 | 464.0 |
| C-H | [c]1ccsc1C=CC1CC1 + [H] | 480.7 |
| C-H | [c]1csc(C=CC2CC2)c1 + [H] | 482.8 |
| C-H | [c]1ccc(C=CC2CC2)s1 + [H] | 491.7 |
| C-C | [CH]=CC1CC1 + [c]1cccs1 | 510.6 |